Calculated heats of reaction (gas phase, 298.15 K, from a machine-learned potential, ±2 kJ/mol)

{"reaction": "ClC(Cl)C1CO1 + methane, C -> methyloxirane, CC1CO1 + dichloromethane, ClCCl", "type": "exchange of groups with methane", "delta_h_kj_per_mol": 17}
{"reaction": "ClC(Cl)C1CO1 -> ClC=C1CO1 + hydrogen chloride, Cl", "type": "loss of hydrogen chloride", "delta_h_kj_per_mol": 88}
{"reaction": "ClC(Cl)Cc1ccccc1 + water, O -> OC(Cl)Cc1ccccc1 + hydrogen chloride, Cl", "type": "exchange of chlorine for hydroxyl", "delta_h_kj_per_mol": -7}
{"reaction": "ClC(Cl)Cc1ccccc1 -> ClC=Cc1ccccc1 + hydrogen chloride, Cl", "type": "loss of hydrogen chloride", "delta_h_kj_per_mol": 48}
{"reaction": "chloroform, ClC(Cl)Cl + water, O -> OC(Cl)Cl + hydrogen chloride, Cl", "type": "exchange of chlorine for hydroxyl", "delta_h_kj_per_mol": -23}
{"reaction": "chloroform, ClC(Cl)Cl + chlorine, ClCl -> ClC(Cl)(Cl)Cl + hydrogen chloride, Cl", "type": "chlorination of a saturated carbon", "delta_h_kj_per_mol": -85}
{"reaction": "ClC(Cl)Oc1ccccc1 + chlorine, ClCl -> Clc1ccc(OC(Cl)Cl)cc1 + hydrogen chloride, Cl", "type": "chlorination of the aromatic ring", "delta_h_kj_per_mol": -119}
{"reaction": "ClC(Cl)Oc1ccccc1 + nitric acid, O[N+](=O)[O-] -> O=[N+]([O-])c1cccc(OC(Cl)Cl)c1 + water, O", "type": "nitration of the aromatic ring with nitric acid", "delta_h_kj_per_mol": -123}
{"reaction": "ClC(Cl)c1ccncc1 + nitric acid, O[N+](=O)[O-] -> O=[N+]([O-])c1cnccc1C(Cl)Cl + water, O", "type": "nitration of the aromatic ring with nitric acid", "delta_h_kj_per_mol": -99}
{"reaction": "ClC(Cl)c1ccncc1 + nitric acid, O[N+](=O)[O-] -> O=[N+]([O-])c1cc(C(Cl)Cl)ccn1 + water, O", "type": "nitration of the aromatic ring with nitric acid", "delta_h_kj_per_mol": -116}
{"reaction": "ClCC(Cl)Cl -> C=C(Cl)Cl + hydrogen chloride, Cl", "type": "loss of hydrogen chloride", "delta_h_kj_per_mol": 59}
{"reaction": "ClCC(Cl)Cl + chlorine, ClCl -> ClC(Cl)C(Cl)Cl + hydrogen chloride, Cl", "type": "chlorination of a saturated carbon", "delta_h_kj_per_mol": -99}